## Conformers, calculated (isolated molecules, atoms numbered as in the SMILES, hydrogens last, ±0.1 kcal/mol)

### CN(/C=C\N)CC(C)(C)C

conformer: shape | ΔE (kcal/mol)
- 1: C1-N2-C3-C4 79°; C3-C4-N5-H16 22°; C1-N2-C6-C7 -136°; N2-C6-C7-C8 -177° | 0.00
- 2: C1-N2-C3-C4 106°; C3-C4-N5-H16 -17°; C1-N2-C6-C7 -145°; N2-C6-C7-C8 -60° | 0.72
- 3: C1-N2-C3-C4 149°; C3-C4-N5-H16 -21°; C1-N2-C6-C7 -90°; N2-C6-C7-C8 -60° | 1.55

### C[Si@@](CN)(CC(=O)O)c1cccnc1C#CC(F)F

- 1: C1-Si2-C3-N4 -178°; Si2-C3-N4-H25 -54°; C1-Si2-C5-C6 169°; Si2-C5-C6-O7 80°; C5-C6-O8-H29 177°; hydrogen bond N4-H···O7 2.16 Å | 0.00
- 2: C1-Si2-C3-N4 170°; Si2-C3-N4-H25 -69°; C1-Si2-C5-C6 -71°; Si2-C5-C6-O7 -84°; C5-C6-O8-H29 -178° | 0.05
- 3: C1-Si2-C3-N4 -59°; Si2-C3-N4-H25 178°; C1-Si2-C5-C6 173°; Si2-C5-C6-O7 78°; C5-C6-O8-H29 177° | 1.16
- 4: C1-Si2-C3-N4 -178°; Si2-C3-N4-H25 68°; C1-Si2-C5-C6 40°; Si2-C5-C6-O7 -84°; C5-C6-O8-H29 -178° | 1.88
- 5: C1-Si2-C3-N4 54°; Si2-C3-N4-H25 168°; C1-Si2-C5-C6 76°; Si2-C5-C6-O7 97°; C5-C6-O8-H29 178° | 2.48

### C=COC(=O)CC(F)(F)F

- 1: C1-C2-O3-C4 180°; C2-O3-C4-O5 0°; O3-C4-C6-C7 -179°; C4-C6-C7-F8 61° | 0.00
- 2: C1-C2-O3-C4 178°; C2-O3-C4-O5 2°; O3-C4-C6-C7 83°; C4-C6-C7-F8 177° | 0.27
- 3: C1-C2-O3-C4 4°; C2-O3-C4-O5 2°; O3-C4-C6-C7 84°; C4-C6-C7-F8 176° | 3.16
- 4: C1-C2-O3-C4 139°; C2-O3-C4-O5 172°; O3-C4-C6-C7 102°; C4-C6-C7-F8 -59° | 7.53
- 5: C1-C2-O3-C4 137°; C2-O3-C4-O5 175°; O3-C4-C6-C7 -172°; C4-C6-C7-F8 60° | 7.55